Reaction enthalpies from bond strengths, computed (isolated molecules, 298.15 K, bond dissociation enthalpies in kcal/mol, ±0.7 kcal/mol):

C=CC1CCC([N+](=O)[O-])CC1c1ccccc1 + N -> C=CN + O=[N+]([O-])C1CCCC(c2ccccc2)C1: ΔH 5.7 kcal/mol
  broken: C-C in C=CC1CCC([N+](=O)[O-])CC1c1ccccc1 100.1, N-H in N 107.2
  formed: C-N in C=CN 102.1, C-H in O=[N+]([O-])C1CCCC(c2ccccc2)C1 99.5